## Vibrations (calculated, isolated molecules, harmonic)

### CCCC(=O)OCC(C)=O, C7H12O3

Harmonic vibrations (cm^-1): 26, 44, 74, 94, 109, 124, 181, 246, 291, 324, 356, 393, 448, 464, 584, 678, 718, 793, 829, 851, 887, 900, 931, 974, 1044, 1089, 1108, 1114, 1136, 1208, 1232, 1285, 1295, 1309, 1368, 1385, 1392, 1411, 1428, 1462, 1475, 1484, 1486, 1497, 1508, 1515, 1792, 1805, 3041, 3044, 3050, 3065, 3068, 3092, 3114, 3116, 3122, 3130, 3132, 3168
Zero-point energy: 486 kJ/mol
Entropy at 298.15 K (vibrations below 60 cm^-1 counted as 60): 446.8 J/(mol K)
Rotational constants (GHz): 2.261, 0.866, 0.750

### CC[C@@]1(C(C)(C)C)CCC[C@H](SC[C@H]2CC[C@@H](Br)[C@@H](C(C)C)S2)C1, C21H39BrS2

Harmonic vibrations (cm^-1): 9, 22, 23, 50, 69, 72, 81, 100, 111, 125, 139, 152, 163, 179, 198, 201, 219, 239, 243, 253, 268, 274, 281, 298, 312, 316, 319, 326, 331, 343, 351, 360, 368, 370, 387, 398, 412, 419, 422, 441, 447, 460, 482, 523, 538, 539, 556, 660, 672, 717, 758, 764, 776, 783, 812, 815, 853, 861, 880, 892, 900, 923, 932, 936, 945, 948, 951, 959, 963, 966, 977, 1003, 1007, 1022, 1033, 1042, 1060, 1062, 1063, 1078, 1099, 1110, 1122, 1134, 1142, 1145, 1152, 1162, 1177, 1195, 1200, 1204, 1215, 1228, 1241, 1247, 1256, 1259, 1262, 1271, 1275, 1305, 1306, 1309, 1321, 1323, 1343, 1348, 1349, 1358, 1364, 1379, 1380, 1384, 1389, 1392, 1397, 1401, 1404, 1405, 1406, 1420, 1423, 1430, 1465, 1478, 1484, 1485, 1488, 1488, 1492, 1493, 1494, 1496, 1500, 1504, 1508, 1510, 1512, 1520, 1521, 1524, 1524, 1530, 2973, 3010, 3019, 3026, 3026, 3027, 3028, 3030, 3031, 3033, 3036, 3038, 3042, 3045, 3046, 3048, 3053, 3056, 3076, 3079, 3084, 3085, 3088, 3091, 3093, 3097, 3099, 3100, 3102, 3103, 3105, 3107, 3112, 3116, 3118, 3120, 3122, 3128, 3148
Zero-point energy: 1493 kJ/mol
Entropy at 298.15 K (vibrations below 60 cm^-1 counted as 60): 740.5 J/(mol K)
Rotational constants (GHz): 0.291, 0.088, 0.075

### C=CO[C@@H](/C=C/C)C(=C)C, C9H14O

Harmonic vibrations (cm^-1): 59, 68, 104, 140, 143, 164, 192, 206, 256, 284, 299, 344, 389, 503, 532, 621, 670, 714, 738, 771, 838, 858, 915, 922, 964, 991, 994, 998, 1018, 1037, 1071, 1072, 1112, 1144, 1242, 1300, 1314, 1320, 1330, 1355, 1370, 1412, 1418, 1448, 1453, 1484, 1490, 1499, 1502, 1679, 1704, 1729, 3010, 3032, 3038, 3094, 3103, 3119, 3133, 3137, 3152, 3178, 3182, 3202, 3227, 3280
Zero-point energy: 545 kJ/mol
Entropy at 298.15 K (vibrations below 60 cm^-1 counted as 60): 445.4 J/(mol K)
Rotational constants (GHz): 1.802, 0.891, 0.713

### O=CCOC(=O)CC=O, C5H6O4

Harmonic vibrations (cm^-1): 19, 50, 88, 97, 152, 206, 291, 340, 394, 486, 564, 675, 735, 791, 812, 872, 931, 1046, 1068, 1110, 1116, 1193, 1230, 1299, 1354, 1396, 1406, 1424, 1442, 1462, 1782, 1795, 1811, 2946, 2993, 3045, 3065, 3124, 3143
Zero-point energy: 286 kJ/mol
Entropy at 298.15 K (vibrations below 60 cm^-1 counted as 60): 406.6 J/(mol K)
Rotational constants (GHz): 4.610, 0.785, 0.765

### C=C[C@@H]1OCO[C@@H]2[C@@H](Br)CCC[C@@]2(F)[C@@H](Br)[C@@H]1OCC, C14H21Br2FO3

Harmonic vibrations (cm^-1): 30, 39, 49, 64, 83, 106, 120, 125, 137, 159, 169, 189, 202, 218, 243, 251, 261, 269, 282, 297, 317, 320, 371, 381, 411, 433, 457, 490, 544, 561, 578, 605, 637, 654, 719, 746, 781, 823, 831, 862, 868, 883, 896, 939, 953, 964, 984, 1000, 1000, 1018, 1046, 1066, 1070, 1081, 1094, 1108, 1123, 1128, 1139, 1148, 1168, 1175, 1186, 1190, 1212, 1215, 1227, 1244, 1260, 1280, 1289, 1303, 1309, 1322, 1326, 1337, 1346, 1364, 1375, 1380, 1385, 1390, 1392, 1407, 1434, 1443, 1445, 1445, 1486, 1490, 1495, 1504, 1509, 1515, 1527, 1699, 3000, 3002, 3009, 3024, 3030, 3034, 3042, 3049, 3060, 3071, 3101, 3109, 3118, 3130, 3137, 3141, 3143, 3147, 3155, 3164, 3257
Zero-point energy: 893 kJ/mol
Entropy at 298.15 K (vibrations below 60 cm^-1 counted as 60): 622.5 J/(mol K)
Rotational constants (GHz): 0.346, 0.151, 0.116

### C=C[C@@H]1OCO[C@@H]2[C@H](Br)CCC[C@]2(F)[C@H](Br)[C@@H]1OCC, C14H21Br2FO3

Harmonic vibrations (cm^-1): 37, 47, 63, 80, 85, 93, 94, 122, 132, 145, 169, 192, 197, 208, 243, 257, 260, 261, 276, 287, 313, 314, 344, 379, 429, 452, 468, 523, 542, 562, 585, 620, 672, 698, 710, 732, 745, 782, 826, 879, 885, 907, 921, 938, 953, 954, 973, 997, 998, 1008, 1021, 1046, 1066, 1087, 1106, 1112, 1125, 1145, 1148, 1152, 1160, 1173, 1185, 1192, 1211, 1220, 1231, 1256, 1264, 1295, 1300, 1312, 1320, 1323, 1333, 1348, 1355, 1363, 1369, 1386, 1394, 1396, 1406, 1410, 1416, 1445, 1446, 1456, 1483, 1492, 1494, 1503, 1509, 1517, 1527, 1694, 2959, 2990, 2998, 3003, 3034, 3048, 3052, 3061, 3072, 3084, 3088, 3098, 3113, 3130, 3134, 3139, 3140, 3140, 3152, 3166, 3257
Zero-point energy: 894 kJ/mol
Entropy at 298.15 K (vibrations below 60 cm^-1 counted as 60): 624.5 J/(mol K)
Rotational constants (GHz): 0.289, 0.165, 0.129